# Computed geometry (isolated molecules, Å, at the energy minimum)

30
C12H17N
C -1.527 2.074 -2.663
N -0.605 -1.157 0.764
H 0.369 1.729 4.307
C -0.351 0.098 -1.898
C 1.503 0.351 3.184
H -3.330 1.733 -3.781
H 2.699 -0.458 0.794
H -1.261 -1.767 -2.428
H -1.594 3.151 -2.729
H -1.390 -0.819 0.220
H 2.267 1.085 2.947
C -2.405 -0.106 -3.170
H 1.721 -0.035 -1.401
C 1.810 -1.022 1.091
C 0.463 0.722 3.929
H 1.943 -2.049 0.746
C 0.784 -0.526 -1.133
H 0.297 2.111 -1.536
C 1.701 -1.021 2.618
H 0.885 -1.672 2.935
H 0.873 -1.582 -1.397
H 2.619 -1.450 3.027
H -3.156 -0.732 -3.629
C -1.336 -0.689 -2.494
C 0.603 -0.426 0.381
H 0.536 0.639 0.643
H -0.831 -0.965 1.732
C -0.462 1.487 -1.991
C -2.503 1.278 -3.255
H -0.320 0.020 4.189
SMILES: C=CCC[C@H](N)Cc1ccccc1

20
C6H11BrO2
C -2.153 -0.833 1.836
Br 2.258 -0.231 1.799
H 1.146 -1.730 0.186
H 2.418 -0.769 -0.612
H -3.023 -0.367 1.380
C -0.021 -0.345 -1.790
H 0.789 -0.416 -2.516
O -1.167 1.376 0.847
H -2.355 -1.869 2.082
C 1.560 -0.737 0.053
C 1.104 1.620 -0.720
H -0.446 -1.336 -1.639
H -1.872 -0.274 2.724
C -0.648 0.347 0.501
H -0.791 0.305 -2.204
C 0.515 0.239 -0.474
O -1.063 -0.864 0.908
H 1.928 1.541 -1.429
H 0.348 2.284 -1.132
H 1.474 2.061 0.202
SMILES: COC(=O)C(C)(C)CBr

41
C13H17BrN8OS
H -0.888 0.011 1.263
C 1.878 -3.719 -1.550
H -0.643 -2.428 1.558
H -1.691 -3.493 0.606
H -0.823 -0.213 -1.613
S 3.783 -3.901 -2.918
H 0.982 -3.885 1.762
C 0.949 4.054 0.260
N 1.425 -3.418 -2.811
H 2.261 -2.868 1.069
N 2.375 -3.479 -3.683
C -2.219 2.174 0.294
C -1.135 -2.558 0.584
H 1.329 -1.147 -1.361
C -0.408 3.839 0.526
C -0.084 -2.585 -0.519
H -1.069 6.994 1.502
N -0.897 2.543 0.331
O -3.165 2.923 0.438
C -1.398 -0.184 0.305
H 1.143 -1.041 0.388
N -2.388 0.825 0.049
H 1.557 3.230 -0.100
H 1.352 7.187 0.981
N 3.160 -4.000 -1.430
N 1.567 5.219 0.419
C -1.164 4.914 0.985
H -2.214 4.794 1.191
C -0.519 6.133 1.150
Br -0.045 -5.446 -0.574
H -0.254 1.869 -0.070
H -0.600 -2.716 -1.471
H -3.348 0.531 -0.001
H -2.788 -1.462 1.031
C 0.833 6.245 0.859
N -2.074 -1.469 0.311
N -0.362 -0.132 -0.711
C 1.679 -3.780 0.935
C 0.606 -1.213 -0.549
H 2.365 -4.621 0.946
C 0.930 -3.727 -0.385
SMILES: C[C@](Br)(c1nnsn1)[C@@H]1CN[C@@H](NC(=O)Nc2cccnc2)NC1

25
C8H15NSi
C 1.646 -1.015 -1.659
H 2.507 -1.610 0.134
C -1.271 1.694 1.459
C 1.522 -1.339 -0.244
H -0.360 -2.406 -0.552
Si -0.389 0.933 -0.003
C 0.466 -2.398 0.155
H -1.155 -0.349 -1.991
H -0.906 -1.461 1.674
H -0.128 3.032 -1.274
H -1.832 0.947 2.023
H 1.307 2.711 -0.304
H -0.565 2.169 2.143
C 0.818 -0.326 0.716
H -2.195 -0.675 -0.595
H 1.522 0.219 1.349
H 0.827 -3.412 0.301
N 1.708 -0.749 -2.784
H -2.354 0.835 -1.483
C 0.550 2.246 -0.937
C -1.634 0.100 -1.120
H 0.702 -1.886 2.275
C 0.144 -1.551 1.402
H -1.977 2.457 1.128
H 1.047 1.832 -1.814
SMILES: C[Si](C)(C)[C@H]1CC[C@H]1C#N

28
C14H12N2
H 2.141 -0.834 2.594
C -0.744 0.371 -0.099
C -0.088 0.842 -1.339
C 1.537 0.525 -3.105
C 1.694 -2.719 1.807
H -2.421 -0.941 3.137
H -0.352 -1.958 3.639
H 1.944 -2.098 3.789
H -2.722 0.959 -0.692
C 1.155 1.729 -3.687
C 1.534 -1.697 2.865
C -1.954 -0.579 2.231
C -2.713 0.031 1.246
H 2.309 -0.077 -3.563
C -0.467 2.048 -1.933
H 1.206 -0.865 -1.507
H -1.235 2.652 -1.468
H -3.781 0.126 1.382
C 0.922 0.085 -1.940
C 0.151 2.489 -3.097
C -0.573 -0.717 2.063
H 1.087 -0.333 0.743
H -0.148 3.429 -3.540
N 0.175 -1.287 3.104
C -2.118 0.510 0.083
H 1.635 2.072 -4.593
N 1.803 -3.520 0.980
C 0.022 -0.243 0.898
SMILES: N#CCNc1cccc(-c2ccccc2)c1

50
C15H31NO2Si
Si 1.042 1.054 -2.262
H 0.673 -2.641 0.481
H -1.353 0.418 2.626
H 0.369 1.628 -4.558
H -1.837 2.148 1.404
H 0.069 -1.801 3.242
O -2.156 -1.396 2.668
H 1.662 3.352 -1.539
H -3.008 2.137 0.117
H -3.469 0.167 1.307
H 2.905 -0.631 -2.486
H -2.994 -3.222 2.598
H 0.761 -0.348 3.205
C 0.718 0.153 0.591
C -2.439 -2.571 1.925
C 1.085 1.385 1.430
C -0.161 1.584 -3.604
C -0.008 0.594 -0.721
C 1.992 -0.376 -3.019
H 2.278 -1.342 1.892
C -0.129 -0.879 1.434
H -0.594 2.568 -3.423
C -1.154 -3.217 1.453
H -0.573 -0.267 -1.096
H 0.226 1.840 1.919
C -1.521 -0.374 1.893
H 1.828 1.131 2.184
C -2.119 1.625 0.488
H -0.781 -2.023 -0.285
H -3.087 -2.336 1.074
H -1.378 -4.077 0.819
H 1.536 2.141 0.786
O 2.873 -0.977 1.214
H 3.018 2.254 -1.278
H 1.374 -1.274 -3.077
H -2.527 -0.428 -0.050
H -0.980 0.872 -3.718
H -0.482 2.695 -0.409
C 2.198 2.497 -1.954
H -1.514 1.864 -1.535
H 2.635 2.815 -2.903
H -0.603 -3.597 2.315
C -0.306 -2.209 0.680
C -2.478 0.190 0.849
H 2.265 -0.104 -4.041
C 2.049 -0.511 0.171
H 2.636 0.242 -0.356
H 1.841 -1.312 -0.543
C -1.017 1.755 -0.572
N 0.638 -1.196 2.663
SMILES: C[C@]1(CO)[C@H]([Si](C)(C)C)CCC[C@H]2OCCC[C@]21N